## Bond dissociation enthalpy by substituent, computed (isolated molecules, 298.15 K, ±2 kJ/mol)

{"substituent": "tert-butyl", "molecule": "CC(CCl)CC(C)(C)C", "product": "CC([CH]C(C)(C)C)CCl + [H]", "bond_dissociation_enthalpy_kj_per_mol": 408}
{"substituent": "mercapto", "molecule": "CC(CS)CCl", "product": "CC([CH]S)CCl + [H]", "bond_dissociation_enthalpy_kj_per_mol": 399}
{"substituent": "isopropyl", "molecule": "CC(C)CC(C)CCl", "product": "CC(C)[CH]C(C)CCl + [H]", "bond_dissociation_enthalpy_kj_per_mol": 416}
{"substituent": "carbamoyl", "molecule": "CC(CCl)CC(N)=O", "product": "CC([CH]C(N)=O)CCl + [H]", "bond_dissociation_enthalpy_kj_per_mol": 402}
{"substituent": "cyano", "molecule": "CC(CCl)CC#N", "product": "CC([CH]C#N)CCl + [H]", "bond_dissociation_enthalpy_kj_per_mol": 394}
{"substituent": "acetamido", "molecule": "CC(=O)NCC(C)CCl", "product": "CC(=O)N[CH]C(C)CCl + [H]", "bond_dissociation_enthalpy_kj_per_mol": 394}
{"substituent": "trifluoromethyl", "molecule": "CC(CCl)CC(F)(F)F", "product": "CC([CH]C(F)(F)F)CCl + [H]", "bond_dissociation_enthalpy_kj_per_mol": 428}
{"substituent": "phenyl", "molecule": "CC(CCl)Cc1ccccc1", "product": "CC([CH]c1ccccc1)CCl + [H]", "bond_dissociation_enthalpy_kj_per_mol": 376}

{"substituent": "hydroxy", "molecule": "CC(=O)OCOC(=O)CO", "product": "CC(=O)OC[O] + O=[C]CO", "bond_dissociation_enthalpy_kj_per_mol": 409}
{"substituent": "phenyl", "molecule": "CC(=O)OCOC(=O)Cc1ccccc1", "product": "CC(=O)OC[O] + O=[C]Cc1ccccc1", "bond_dissociation_enthalpy_kj_per_mol": 410}
{"substituent": "acetyl", "molecule": "CC(=O)CC(=O)OCOC(C)=O", "product": "CC(=O)C[C]=O + CC(=O)OC[O]", "bond_dissociation_enthalpy_kj_per_mol": 404}
{"substituent": "amino", "molecule": "CC(=O)OCOC(=O)CN", "product": "CC(=O)OC[O] + NC[C]=O", "bond_dissociation_enthalpy_kj_per_mol": 401}
{"substituent": "vinyl", "molecule": "C=CCC(=O)OCOC(C)=O", "product": "C=CC[C]=O + CC(=O)OC[O]", "bond_dissociation_enthalpy_kj_per_mol": 403}
{"substituent": "methylthio", "molecule": "CSCC(=O)OCOC(C)=O", "product": "CSC[C]=O + CC(=O)OC[O]", "bond_dissociation_enthalpy_kj_per_mol": 403}
{"substituent": "acetamido", "molecule": "CC(=O)NCC(=O)OCOC(C)=O", "product": "CC(=O)NC[C]=O + CC(=O)OC[O]", "bond_dissociation_enthalpy_kj_per_mol": 405}
{"substituent": "ethyl", "molecule": "CCCC(=O)OCOC(C)=O", "product": "CCC[C]=O + CC(=O)OC[O]", "bond_dissociation_enthalpy_kj_per_mol": 404}

{"substituent": "aminomethyl", "molecule": "NCc1ccc([N+](=O)[O-])[nH]1", "product": "NCC1=CC=C([N+](=O)[O-])[N]1 + [H]", "bond_dissociation_enthalpy_kj_per_mol": 410}
{"substituent": "H", "molecule": "O=[N+]([O-])c1ccc[nH]1", "product": "O=[N+]([O-])C1=CC=C[N]1 + [H]", "bond_dissociation_enthalpy_kj_per_mol": 418}
{"substituent": "nitro", "molecule": "O=[N+]([O-])c1ccc([N+](=O)[O-])[nH]1", "product": "O=[N+]([O-])C1=CC=C([N+](=O)[O-])[N]1 + [H]", "bond_dissociation_enthalpy_kj_per_mol": 432}
{"substituent": "acetamido", "molecule": "CC(=O)Nc1ccc([N+](=O)[O-])[nH]1", "product": "CC(=O)NC1=CC=C([N+](=O)[O-])[N]1 + [H]", "bond_dissociation_enthalpy_kj_per_mol": 371}
{"substituent": "formyl", "molecule": "O=Cc1ccc([N+](=O)[O-])[nH]1", "product": "O=CC1=CC=C([N+](=O)[O-])[N]1 + [H]", "bond_dissociation_enthalpy_kj_per_mol": 426}
{"substituent": "cyano", "molecule": "N#Cc1ccc([N+](=O)[O-])[nH]1", "product": "N#CC1=CC=C([N+](=O)[O-])[N]1 + [H]", "bond_dissociation_enthalpy_kj_per_mol": 420}
{"substituent": "methoxy", "molecule": "COc1ccc([N+](=O)[O-])[nH]1", "product": "COC1=CC=C([N+](=O)[O-])[N]1 + [H]", "bond_dissociation_enthalpy_kj_per_mol": 355}
{"substituent": "ethyl", "molecule": "CCc1ccc([N+](=O)[O-])[nH]1", "product": "CCC1=CC=C([N+](=O)[O-])[N]1 + [H]", "bond_dissociation_enthalpy_kj_per_mol": 403}